**Bond strengths (computed, isolated molecules, 298.15 K, ±0.4 kcal/mol)**

**CCCCCCCCC**

bond: radicals formed, bond dissociation enthalpy (kcal/mol)
C-C: methyl radical ([CH3]) + [CH2]CCCCCCC, 88.8
C-C: ethyl radical ([CH2]C) + [CH2]CCCCCC, 88.0
C-C: [CH2]CC + [CH2]CCCCC, 88.1
C-C: [CH2]CCC + [CH2]CCCC, 88.1
C-H: [CH2]CCCCCCCC + hydrogen atom ([H]), 101.3
C-H: C[CH]CCCCCCC + hydrogen atom ([H]), 98.4
C-H: CC[CH]CCCCCC + hydrogen atom ([H]), 98.8
C-H: CCC[CH]CCCCC + hydrogen atom ([H]), 98.6
C-H: CCCC[CH]CCCC + hydrogen atom ([H]), 98.4

**N#CN1CCOC(N)C1**

C-N: [C]#N + NC1C[N]CCO1, 109.7
C-N: N#CN1C[CH]OCC1 + amino radical ([NH2]), 91.6
C-H: N#CN1[CH]COC(N)C1 + hydrogen atom ([H]), 95.8
C-H: N#CN1C[CH]OC(N)C1 + hydrogen atom ([H]), 97.8
C-H: N#CN1CCO[C](N)C1 + hydrogen atom ([H]), 95.5
N-H: N#CN1CCOC([NH])C1 + hydrogen atom ([H]), 103.7
C-H: N#CN1[CH]C(N)OCC1 + hydrogen atom ([H]), 95.7

**OCCC1(O)CCO1**

C-O: hydroxyl radical ([OH]) + [CH2]CC1(O)CCO1, 96.2
C-C: [CH2]O + [CH2]C1(O)CCO1, 90.1
C-C: [CH2]CO + O[C]1CCO1, 92.5
C-O: OCC[C]1CCO1 + hydroxyl radical ([OH]), 101.8
O-H: [O]CCC1(O)CCO1 + hydrogen atom ([H]), 105.7
C-H: O[CH]CC1(O)CCO1 + hydrogen atom ([H]), 95.0
C-H: OC[CH]C1(O)CCO1 + hydrogen atom ([H]), 100.9
O-H: [O]C1(CCO)CCO1 + hydrogen atom ([H]), 105.0
C-H: OCCC1(O)[CH]CO1 + hydrogen atom ([H]), 103.3
C-H: OCCC1(O)C[CH]O1 + hydrogen atom ([H]), 96.3

**SCOCS**

C-S: sulfanyl radical ([SH]) + [CH2]OCS, 73.6
C-O: [CH2]S + [O]CS, 80.7
S-H: [S]COCS + hydrogen atom ([H]), 87.1
C-H: S[CH]OCS + hydrogen atom ([H]), 95.8

**SC=CCl**

C-S: sulfanyl radical ([SH]) + [CH]=CCl, 88.7
C-Cl: [CH]=CS + chlorine atom ([Cl]), 96.2
S-H: [S]C=CCl + hydrogen atom ([H]), 80.8
C-H: S[C]=CCl + hydrogen atom ([H]), 106.4
C-H: SC=[C]Cl + hydrogen atom ([H]), 109.9

**C#Cc1cc(C#N)no1**

C-C: [C]#C + N#Cc1c[c]on1, 144.8
C-C: C#Cc1c[c]no1 + [C]#N, 132.4
C-H: [C]#Cc1cc(C#N)no1 + hydrogen atom ([H]), 133.2
C-H: C#Cc1[c]c(C#N)no1 + hydrogen atom ([H]), 123.5

**CPF**

C-P: methyl radical ([CH3]) + F[PH], 74.2
F-P: C[PH] + fluorine atom ([F]), 116.7
C-H: [CH2]PF + hydrogen atom ([H]), 99.0
P-H: C[P]F + hydrogen atom ([H]), 77.6

**O=P(O)(O)OCCl**

O-P: O=[P](O)OCCl + hydroxyl radical ([OH]), 124.8
O-P: O=[P](O)O + [O]CCl, 109.7
C-O: [O]P(=O)(O)O + [CH2]Cl, 90.5
C-Cl: [CH2]OP(=O)(O)O + chlorine atom ([Cl]), 83.9
O-H: [O]P(=O)(O)OCCl + hydrogen atom ([H]), 116.8
C-H: O=P(O)(O)O[CH]Cl + hydrogen atom ([H]), 99.9